**Enthalpies of homolysis, calculated (isolated molecules, 298.15 K, some bonds left out, from a machine-learned potential, ±2 kJ/mol)**

**N#CC(O)(CC1CO1)c1ccc([N+](=O)[O-])cc1**

bond,radicals formed,enthalpy of homolysis (kJ/mol)
C-H,N#CC(O)(CC1CO1)c1c[c]c([N+](=O)[O-])cc1 + [H] (hydrogen atom),484
C-H,N#CC(O)(CC1CO1)c1[c]cc([N+](=O)[O-])cc1 + [H] (hydrogen atom),480
O-H,N#CC([O])(CC1CO1)c1ccc([N+](=O)[O-])cc1 + [H] (hydrogen atom),465
C-H,N#CC(O)(CC1[CH]O1)c1ccc([N+](=O)[O-])cc1 + [H] (hydrogen atom),439
C-H,N#CC(O)(C[C]1CO1)c1ccc([N+](=O)[O-])cc1 + [H] (hydrogen atom),430
C-C,[CH2]C(O)(C#N)c1ccc([N+](=O)[O-])cc1 + [CH]1CO1,420
C-H,N#CC(O)([CH]C1CO1)c1ccc([N+](=O)[O-])cc1 + [H] (hydrogen atom),416
C-C,[C]#N + O=[N+]([O-])c1ccc([C](O)CC2CO2)cc1,406
C-C,N#C[C](O)CC1CO1 + O=[N+]([O-])c1cc[c]cc1,371
C-O,N#C[C](CC1CO1)c1ccc([N+](=O)[O-])cc1 + [OH] (hydroxyl radical),329
C-C,N#C[C](O)c1ccc([N+](=O)[O-])cc1 + [CH2]C1CO1,284

**N#CC(O)(c1ncns1)C1NC1C(=O)Nc1nccnn1**

bond,radicals formed,enthalpy of homolysis (kJ/mol)
C-N,N#CC(O)(c1ncns1)C1NC1C([NH])=O + [c]1nccnn1,491
O-H,N#CC([O])(c1ncns1)C1NC1C(=O)Nc1nccnn1 + [H] (hydrogen atom),490
C-H,N#CC(O)(c1n[c]ns1)C1NC1C(=O)Nc1nccnn1 + [H] (hydrogen atom),479
C-H,N#CC(O)(c1ncns1)C1NC1C(=O)Nc1nc[c]nn1 + [H] (hydrogen atom),468
C-H,N#CC(O)([C]1NC1C(=O)Nc1nccnn1)c1ncns1 + [H] (hydrogen atom),458
N-H,N#CC(O)(c1ncns1)C1NC1C(=O)[N]c1nccnn1 + [H] (hydrogen atom),452
C-H,N#CC(O)(c1ncns1)C1NC1C(=O)Nc1n[c]cnn1 + [H] (hydrogen atom),448
N-H,N#CC(O)(c1ncns1)C1[N]C1C(=O)Nc1nccnn1 + [H] (hydrogen atom),433
C-H,N#CC(O)(c1ncns1)C1N[C]1C(=O)Nc1nccnn1 + [H] (hydrogen atom),433
C-C,N#CC(O)(c1ncns1)C1[CH]N1 + O=[C]Nc1nccnn1,417
C-N,N#CC(O)(c1ncns1)C1NC1[C]=O + [NH]c1nccnn1,409
C-C,[C]#N + O=C(Nc1nccnn1)C1NC1[C](O)c1ncns1,407
C-C,N#C[C](O)C1NC1C(=O)Nc1nccnn1 + [c]1ncns1,373
C-C,N#C[C](O)c1ncns1 + O=C(Nc1nccnn1)C1[CH]N1,344
C-O,N#C[C](c1ncns1)C1NC1C(=O)Nc1nccnn1 + [OH] (hydroxyl radical),343

**C=Cc1nc(C(C)=O)c[nH]1**

bond,radicals formed,enthalpy of homolysis (kJ/mol)
C-C,[CH]=C (vinyl radical) + CC(=O)c1c[nH][c]n1,514
C-H,C=Cc1nc(C(C)=O)[c][nH]1 + [H] (hydrogen atom),508
C-H,[CH]=Cc1nc(C(C)=O)c[nH]1 + [H] (hydrogen atom),463
C-H,C=[C]c1nc(C(C)=O)c[nH]1 + [H] (hydrogen atom),447
C-C,C=Cc1n[c]c[nH]1 + C[C]=O (acetyl radical),442
C-H,[CH2]C(=O)c1c[nH]c(C=C)n1 + [H] (hydrogen atom),401
N-H,C=CC1=NC(C(C)=O)=C[N]1 + [H] (hydrogen atom),380
C-C,C=Cc1nc([C]=O)c[nH]1 + [CH3] (methyl radical),368

**NC1CCC(CCO)C1**

bond,radicals formed,enthalpy of homolysis (kJ/mol)
O-H,NC1CCC(CC[O])C1 + [H] (hydrogen atom),449
N-H,[NH]C1CCC(CCO)C1 + [H] (hydrogen atom),422
C-H,NC1[CH]CC(CCO)C1 + [H] (hydrogen atom),416
C-H,NC1CCC([CH]CO)C1 + [H] (hydrogen atom),413
C-H,NC1[CH]C(CCO)CC1 + [H] (hydrogen atom),407
C-H,NC1C[CH]C(CCO)C1 + [H] (hydrogen atom),407
C-O,[CH2]CC1CCC(N)C1 + [OH] (hydroxyl radical),403
C-H,NC1CCC(C[CH]O)C1 + [H] (hydrogen atom),391
C-H,N[C]1CCC(CCO)C1 + [H] (hydrogen atom),388
C-H,NC1CC[C](CCO)C1 + [H] (hydrogen atom),387
C-C,[CH2]C1CCC(N)C1 + [CH2]O,370
C-C,NC1C[CH]CC1 + [CH2]CO,370
C-N,[NH2] (amino radical) + OCCC1C[CH]CC1,359